# Bond lengths and angles (computed, gas phase, atoms numbered as in the SMILES, hydrogens last)

## O=C(O)C/C=[O+]/[O-]

bond: length (Å)
O1=C2: 1.197
C2-O3: 1.347
C2-C4: 1.514
C4-C5: 1.484
C5=O6: 1.266
O6-O7: 1.353
O3-H8: 0.966
C4-H9: 1.094
C4-H10: 1.085
C5-H11: 1.082

angle: value (degrees)
O1-C2-O3: 123.9
O1-C2-C4: 124.8
O3-C2-C4: 111.3
C2-C4-C5: 113.1
C4-C5-O6: 117.1
C5-O6-O7: 117.8

## NCN1CCC(Cc2ccccc2)CC1

bond: length (Å)
N1-C2: 1.442
C2-N3: 1.461
N3-C4: 1.456
C4-C5: 1.519
C5-C6: 1.524
C6-C7: 1.531
C7-C8: 1.504
C8:C9: 1.394
C9:C10: 1.392
C10:C11: 1.390
C11:C12: 1.391
C12:C13: 1.389
C6-C14: 1.524
C14-C15: 1.519
C15-N3: 1.457
C13:C8: 1.396
N1-H16: 1.011
N1-H17: 1.009
C2-H18: 1.090
C2-H19: 1.101
C4-H20: 1.090
C4-H21: 1.106
C5-H22: 1.094
C5-H23: 1.091
C6-H24: 1.097
C7-H25: 1.093
C7-H26: 1.093
C9-H27: 1.083
C10-H28: 1.081
C11-H29: 1.081
C12-H30: 1.081
C13-H31: 1.083
C14-H32: 1.093
C14-H33: 1.092
C15-H34: 1.105
C15-H35: 1.091

angle: value (degrees)
N1-C2-N3: 115.4
C2-N3-C4: 111.4
C2-N3-C15: 110.1
C4-N3-C15: 110.1
N3-C4-C5: 111.1
C4-C5-C6: 111.0
C5-C6-C7: 112.3
C5-C6-C14: 109.0
C7-C6-C14: 111.3
C6-C7-C8: 113.0
C7-C8-C9: 121.5
C7-C8-C13: 120.1
C9-C8-C13: 118.4
C8-C9-C10: 120.9

## Fc1c[nH]c2cc(Cl)ccc12

bond: length (Å)
F1-C2: 1.334
C2:C3: 1.361
C3:N4: 1.384
N4:C5: 1.369
C5:C6: 1.396
C6:C7: 1.380
C7-Cl8: 1.734
C7:C9: 1.406
C9:C10: 1.380
C10:C11: 1.401
C11:C2: 1.423
C11:C5: 1.412
C3-H12: 1.074
N4-H13: 1.001
C6-H14: 1.080
C9-H15: 1.079
C10-H16: 1.080

angle: value (degrees)
F1-C2-C3: 125.7
F1-C2-C11: 124.9
C3-C2-C11: 109.4
C2-C3-N4: 107.6
C3-N4-C5: 109.5
N4-C5-C6: 129.9
N4-C5-C11: 108.1
C6-C5-C11: 121.9
C5-C6-C7: 116.5
C6-C7-Cl8: 118.8
C6-C7-C9: 122.9
Cl8-C7-C9: 118.4
C7-C9-C10: 120.1
C9-C10-C11: 118.8